Calculated geometry and vibrations of O=S(=O)([C@H]1CCOC1)[C@H]1c2c(Cl)cc(O)cc2[C@@H](Cl)C[C@H]1Br, C14H15BrCl2O4S (gas phase, Å, at the energy minimum)

37
O=S(=O)([C@H]1CCOC1)[C@H]1c2c(Cl)cc(O)cc2[C@@H](Cl)C[C@H]1Br C14H15BrCl2O4S
C -0.6397 -0.6338 -2.3302
H -0.3056 -0.3771 4.2552
C -1.3736 -2.9268 -2.4867
H 1.6040 -0.2613 0.1725
C 0.0623 -0.9198 -1.1532
O -2.0677 -3.9332 -3.0751
H -0.5816 2.2847 -1.5685
H 2.6772 0.7770 2.4844
O -1.0062 -0.4696 1.4519
C 1.6749 0.4618 2.7637
C -0.3305 1.6380 3.4680
C 0.7649 0.1651 -0.3782
H 0.0586 0.8589 5.4887
H -1.9029 -1.3913 -3.8865
Cl 1.0370 -2.7263 0.6443
C -1.3560 -1.6349 -2.9846
O 1.5709 0.4968 4.1736
H 0.9884 2.3529 1.8605
C 0.5862 1.4214 2.2427
H 0.5623 2.5574 -2.8848
H -0.1630 2.6387 3.8589
H 2.0082 0.7288 -1.9856
C 0.1785 0.5851 4.4447
S -0.4024 0.7244 0.9331
H -1.3871 1.5272 3.2341
C 1.2633 1.2185 -1.3599
H 0.0887 0.5271 -3.9264
Cl -2.0747 1.3007 -3.6423
C 0.0740 -2.2535 -0.7136
C -0.4986 0.7031 -3.0253
Br 2.2872 2.6460 -0.5079
H -2.5525 -3.5864 -3.8276
O -1.2442 1.7628 0.4095
H 1.4934 -0.5551 2.4017
H -0.6155 -4.2657 -0.9890
C 0.1550 1.8092 -2.2078
C -0.6332 -3.2507 -1.3543

Harmonic vibrations (cm^-1): 25, 33, 39, 58, 73, 84, 107, 119, 131, 146, 172, 194, 213, 220, 226, 253, 258, 280, 308, 316, 349, 356, 367, 382, 431, 439, 472, 494, 509, 539, 551, 600, 605, 638, 649, 660, 708, 719, 756, 768, 803, 852, 871, 881, 883, 900, 940, 952, 953, 972, 984, 1022, 1032, 1070, 1080, 1093, 1134, 1142, 1151, 1172, 1181, 1198, 1211, 1215, 1216, 1248, 1249, 1256, 1263, 1270, 1294, 1309, 1312, 1318, 1335, 1340, 1353, 1365, 1370, 1378, 1392, 1412, 1476, 1493, 1502, 1510, 1512, 1527, 1632, 1653, 3024, 3030, 3066, 3081, 3084, 3089, 3090, 3123, 3133, 3142, 3154, 3164, 3179, 3224, 3837
Zero-point energy: 174.9 kcal/mol
Entropy at 298.15 K (vibrations below 60 cm^-1 counted as 60): 630.1 J/(mol K)
Rotational constants (GHz): 0.240, 0.162, 0.121